Reaction enthalpies from bond strengths (calculated, isolated molecules, 298.15 K, bond dissociation enthalpies in kcal/mol, machine-learned potential, ±0.5 kcal/mol)

COCC(N)(O)[N+](=O)[O-] + ammonia (N) -> N[N+](=O)[O-] + COCC(N)O: ΔH 21.5 kcal/mol
  broken: N-C in COCC(N)(O)[N+](=O)[O-] 60.2, N-H in ammonia (N) 107.2
  formed: N-N in N[N+](=O)[O-] 51.5, C-H in COCC(N)O 94.4

C=C(C(F)F)C1CC1 + water (O) -> OC(F)F + vinylcyclopropane (C=CC1CC1): ΔH 1.7 kcal/mol
  broken: C-C in C=C(C(F)F)C1CC1 101.4, O-H in water (O) 118.6
  formed: C-O in OC(F)F 111.9, C-H in vinylcyclopropane (C=CC1CC1) 106.4